Molecules in contact (computed, gas phase, best geometry found, against the relaxed molecules far apart, ±0.4 kJ/mol)

{"pair": "C/N=C/CBr with FC(F)F", "binding_energy_kj_per_mol": 18, "closest_contact": "N···H 2.33 Å"}
{"pair": "CC#N with Clc1ccccc1", "binding_energy_kj_per_mol": 17, "closest_contact": "H···C 2.99 Å"}